**Enthalpies of isomers (calculated, gas phase, 298.15 K)**

C4H9N3O2 (±0.8 kJ/mol)

{"isomer": "NCC/C=N/C[N+](=O)[O-]", "relative_enthalpy_kj_per_mol": 0.0}
{"isomer": "NCC/C=N\\C[N+](=O)[O-]", "relative_enthalpy_kj_per_mol": 10.2}

C9H12 (±1.7 kJ/mol)

{"isomer": "C=CC(=C)/C=C/C(=C)C", "relative_enthalpy_kj_per_mol": 0.0}
{"isomer": "C=C/C=C/C(=C)CC=C", "relative_enthalpy_kj_per_mol": 15.4}
{"isomer": "C=C(C)/C(C)=C/C#CC", "relative_enthalpy_kj_per_mol": 33.3}
{"isomer": "C=CC(=C)/C=C\\C1CC1", "relative_enthalpy_kj_per_mol": 54.4}
{"isomer": "C=CCCC#CC(=C)C", "relative_enthalpy_kj_per_mol": 75.0}
{"isomer": "C=C(C)C#CCC1CC1", "relative_enthalpy_kj_per_mol": 99.8}
{"isomer": "C=CCC#CC1CCC1", "relative_enthalpy_kj_per_mol": 111.7}
{"isomer": "C(#CC1CC1)CC1CC1", "relative_enthalpy_kj_per_mol": 144.8}